Reaction enthalpies from bond strengths, calculated (gas phase, 298.15 K, bond dissociation enthalpies in kcal/mol, ±0.4 kcal/mol):

CC(=O)N=CCF + hydrogen peroxide (OO) -> ON=CCF + acetic acid (CC(=O)O); broken N-C in CC(=O)N=CCF 76.5, O-O in hydrogen peroxide (OO) 50.1; formed N-O in ON=CCF 63.1, C-O in acetic acid (CC(=O)O) 109.3; ΔH 126.6 - 172.4 = -45.8 kcal/mol

CC(C)(Cl)CCl + hydrogen bromide (Br) -> CC(C)(Cl)CBr + hydrogen chloride (Cl); broken C-Cl in CC(C)(Cl)CCl 84.2, Br-H in hydrogen bromide (Br) 87.2; formed C-Br in CC(C)(Cl)CBr 70.5, Cl-H in hydrogen chloride (Cl) 103.0; ΔH 171.4 - 173.5 = -2.1 kcal/mol

furan (c1ccoc1) + methane (C) -> 2-methylfuran (Cc1ccco1) + hydrogen ([H][H]); broken C-H in furan (c1ccoc1) 119.9, C-H in methane (C) 104.7; formed C-C in 2-methylfuran (Cc1ccco1) 112.9, H-H in hydrogen ([H][H]) 104.1; ΔH 224.6 - 217.0 = 7.6 kcal/mol